# Conformers, computed (gas phase, atoms numbered as in the SMILES, hydrogens last, from a machine-learned potential, ±0.004 eV)

## CSC[C@@H](F)[SiH3]

conformer: shape, energy above the lowest (eV)
1: C1-S2-C3-C4 70°; S2-C3-C4-F5 -78°, 0.000
2: C1-S2-C3-C4 -66°; S2-C3-C4-F5 -175°, 0.010
3: C1-S2-C3-C4 -78°; S2-C3-C4-F5 66°, 0.020
4: C1-S2-C3-C4 179°; S2-C3-C4-F5 179°, 0.058
5: C1-S2-C3-C4 73°; S2-C3-C4-F5 62°, 0.061

15
CSC[C@@H](F)[SiH3] conformer 1, 0.000 eV
C -1.8493 0.8073 -1.0087
S -0.4930 -0.1839 -1.6622
C 0.9090 0.5259 -0.7762
C 0.9724 0.2263 0.7069
F 0.0527 1.0530 1.3843
Si 0.5877 -1.5727 1.1874
H -2.7303 0.5349 -1.5845
H -2.0224 0.6038 0.0433
H -1.6434 1.8659 -1.1507
H 1.7891 0.0915 -1.2526
H 0.9403 1.6051 -0.9374
H 1.9604 0.5175 1.0758
H -0.8642 -1.8047 1.1753
H 1.2813 -2.4753 0.2494
H 1.1097 -1.7947 2.5500

15
CSC[C@@H](F)[SiH3] conformer 2, 0.010 eV
C 0.8759 -1.9354 0.7643
S -0.8326 -1.4895 0.4004
C -0.5925 -0.4537 -1.0554
C 0.1613 0.8213 -0.7346
F 0.1876 1.6047 -1.9039
Si -0.6013 1.8496 0.6723
H 1.3649 -2.3152 -0.1305
H 0.8391 -2.7268 1.5085
H 1.4379 -1.0983 1.1714
H -1.5959 -0.2075 -1.4026
H -0.0877 -1.0192 -1.8395
H 1.2036 0.5868 -0.5057
H -2.0714 1.7625 0.5990
H -0.1672 3.2444 0.4733
H -0.1216 1.3762 1.9830

15
CSC[C@@H](F)[SiH3] conformer 3, 0.020 eV
C 0.4845 2.6218 0.0075
S 1.7284 1.3239 -0.1256
C 0.7021 -0.0953 -0.5681
C -0.0537 -0.7344 0.5764
F -1.0103 0.1767 1.0645
Si -0.9902 -2.3065 0.0768
H 1.0295 3.5525 0.1464
H -0.0924 2.6863 -0.9128
H -0.1770 2.4541 0.8501
H 0.0137 0.1945 -1.3641
H 1.3940 -0.8315 -0.9819
H 0.6358 -0.9299 1.4006
H -1.8863 -1.9850 -1.0490
H -0.0093 -3.3262 -0.3454
H -1.7689 -2.8008 1.2244

15
CSC[C@@H](F)[SiH3] conformer 4, 0.058 eV
C 0.3522 1.9930 -1.8332
S 0.5452 0.2786 -1.3216
C 0.3079 0.5196 0.4539
C 0.4075 -0.8147 1.1664
F 0.2430 -0.5576 2.5410
Si -0.9056 -2.0953 0.6698
H 0.4845 2.0223 -2.9115
H -0.6412 2.3598 -1.5851
H 1.1088 2.6182 -1.3646
H 1.0688 1.2003 0.8366
H -0.6767 0.9545 0.6301
H 1.4135 -1.2231 1.0441
H -2.2162 -1.4218 0.6026
H -0.5684 -2.6917 -0.6347
H -0.9232 -3.1421 1.7063

## NS(=O)(=O)c1n[nH]c(Cc2cc3c(cn2)CCNCC3)n1

1: H22-N1-S2-O3 -177°; N1-S2-C5-N6 0°; N7-C8-C9-C10 38°; C8-C9-C10-C11 134°; hydrogen bond N7-H···N15 2.17 Å, 0.000
2: H22-N1-S2-O3 -178°; N1-S2-C5-N6 2°; N7-C8-C9-C10 42°; C8-C9-C10-C11 128°; hydrogen bond N7-H···N15 2.21 Å, 0.001
3: H22-N1-S2-O3 -174°; N1-S2-C5-N6 -142°; N7-C8-C9-C10 -39°; C8-C9-C10-C11 -132°; hydrogen bond N7-H···N15 2.18 Å, 0.016
4: H22-N1-S2-O3 -174°; N1-S2-C5-N6 -141°; N7-C8-C9-C10 -40°; C8-C9-C10-C11 -128°; hydrogen bond N7-H···N15 2.19 Å, 0.017
5: H22-N1-S2-O3 178°; N1-S2-C5-N6 145°; N7-C8-C9-C10 40°; C8-C9-C10-C11 131°; hydrogen bond N7-H···N15 2.19 Å, 0.048

## C=C(/C=C\OC)CCl

1: C1-C2-C3-C4 170°; C3-C4-O5-C6 150°; C1-C2-C7-Cl8 112°, 0.000
2: C1-C2-C3-C4 179°; C3-C4-O5-C6 174°; C1-C2-C7-Cl8 0°, 0.025
3: C1-C2-C3-C4 3°; C3-C4-O5-C6 179°; C1-C2-C7-Cl8 117°, 0.032
4: C1-C2-C3-C4 0°; C3-C4-O5-C6 175°; C1-C2-C7-Cl8 -116°, 0.033

17
C=C(/C=C\OC)CCl conformer 1, 0.000 eV
C -0.3786 -2.7872 -0.2257
C -0.1196 -1.4849 -0.0304
C -0.8940 -0.4652 -0.7306
C -0.9001 0.8581 -0.5253
O -0.2246 1.4715 0.4757
C 0.1961 2.7881 0.1526
C 0.9909 -1.0986 0.8963
Cl 2.3558 -0.3477 -0.0005
H 0.2030 -3.5529 0.2674
H -1.1774 -3.1070 -0.8802
H -1.5501 -0.8179 -1.5149
H -1.4989 1.5129 -1.1510
H -0.6501 3.3898 -0.1859
H 0.9625 2.7626 -0.6220
H 0.6080 3.2175 1.0593
H 0.6796 -0.3629 1.6282
H 1.3977 -1.9762 1.3872

17
C=C(/C=C\OC)CCl conformer 2, 0.025 eV
C -1.1602 1.0928 -2.3447
C -0.6959 0.4424 -1.2695
C 0.2158 1.1259 -0.3526
C 0.7731 0.6803 0.7817
O 0.5544 -0.5513 1.3092
C 1.3581 -0.8407 2.4425
C -1.0584 -0.9797 -0.9400
Cl -2.1604 -1.7461 -2.1119
H -1.8306 0.6220 -3.0454
H -0.8636 2.1156 -2.5289
H 0.4797 2.1397 -0.6212
H 1.4370 1.3196 1.3522
H 1.0515 -1.8176 2.8003
H 2.4139 -0.8666 2.1712
H 1.2012 -0.1002 3.2278
H -1.5470 -1.0353 0.0278
H -0.1686 -1.6005 -0.8985

17
C=C(/C=C\OC)CCl conformer 3, 0.032 eV
C -0.2948 -0.2321 -1.7943
C 0.3128 -0.9766 -0.8561
C 0.4780 -0.6169 0.5491
C 0.0266 0.4721 1.1860
O -0.6801 1.4544 0.5824
C -1.0792 2.4983 1.4587
C 0.8589 -2.3177 -1.2388
Cl 2.6463 -2.3799 -1.0517
H -0.7290 0.7267 -1.5655
H -0.3578 -0.5944 -2.8109
H 1.0419 -1.3046 1.1640
H 0.2195 0.6131 2.2434
H -1.6123 3.2252 0.8554
H -0.2098 2.9723 1.9154
H -1.7399 2.1165 2.2377
H 0.4717 -3.1060 -0.5982
H 0.6472 -2.5503 -2.2766

17
C=C(/C=C\OC)CCl conformer 4, 0.033 eV
C 0.7192 1.3219 -1.0389
C 1.1068 0.0701 -0.7438
C 0.4219 -0.8485 0.1615
C -0.7004 -0.6379 0.8631
O -1.3905 0.5247 0.8397
C -2.6047 0.4918 1.5753
C 2.3645 -0.4600 -1.3601
Cl 2.0289 -1.8449 -2.4575
H 1.2987 1.9154 -1.7326
H -0.1623 1.7613 -0.6032
H 0.8598 -1.8298 0.2827
H -1.1062 -1.4127 1.5039
H -3.0219 1.4920 1.5327
H -3.3054 -0.2150 1.1302
H -2.4197 0.2189 2.6146
H 3.0504 -0.8436 -0.6093
H 2.8607 0.2964 -1.9582

## FC(F)(F)O[C@@]12CCCN[C@@H]1O[C@@H](NCc1ccccc1)C2

1: F1-C2-O5-C6 -80°; C2-O5-C6-C7 47°; O12-C13-N14-C15 55°; C13-N14-C15-C16 -172°; N14-C15-C16-C17 123°; O5 on C6 equatorial; C22 on C6 axial; O12 on C11 equatorial, 0.000
2: F1-C2-O5-C6 41°; C2-O5-C6-C7 45°; O12-C13-N14-C15 -60°; C13-N14-C15-C16 -70°; N14-C15-C16-C17 126°; O5 on C6 equatorial; C22 on C6 axial; O12 on C11 equatorial, 0.059
3: F1-C2-O5-C6 -158°; C2-O5-C6-C7 81°; O12-C13-N14-C15 -61°; C13-N14-C15-C16 -67°; N14-C15-C16-C17 -56°; O5 on C6 equatorial; C22 on C6 axial; O12 on C11 equatorial, 0.082
4: F1-C2-O5-C6 -44°; C2-O5-C6-C7 -42°; O12-C13-N14-C15 -59°; C13-N14-C15-C16 -178°; N14-C15-C16-C17 -135°; O5 on C6 equatorial; C22 on C6 axial; O12 on C11 equatorial, 0.095
5: F1-C2-O5-C6 67°; C2-O5-C6-C7 -172°; O12-C13-N14-C15 -66°; C13-N14-C15-C16 117°; N14-C15-C16-C17 124°; O5 on C6 equatorial; C22 on C6 axial; O12 on C11 equatorial, 0.116

## FC(F)(F)O[C@@]12CCCN[C@H]1O[C@@H](NCc1ccccc1)C2

1: F1-C2-O5-C6 -83°; C2-O5-C6-C7 55°; O12-C13-N14-C15 57°; C13-N14-C15-C16 -169°; N14-C15-C16-C17 104°; O5 on C6 axial; C22 on C6 equatorial; O12 on C11 equatorial, 0.000
2: F1-C2-O5-C6 155°; C2-O5-C6-C7 54°; O12-C13-N14-C15 -158°; C13-N14-C15-C16 -64°; N14-C15-C16-C17 -71°; O5 on C6 axial; C22 on C6 equatorial; O12 on C11 equatorial, 0.077
3: F1-C2-O5-C6 -84°; C2-O5-C6-C7 50°; O12-C13-N14-C15 -60°; C13-N14-C15-C16 -67°; N14-C15-C16-C17 -59°, 0.086
4: F1-C2-O5-C6 -155°; C2-O5-C6-C7 86°; O12-C13-N14-C15 -60°; C13-N14-C15-C16 -68°; N14-C15-C16-C17 122°, 0.097
5: F1-C2-O5-C6 37°; C2-O5-C6-C7 50°; O12-C13-N14-C15 -59°; C13-N14-C15-C16 177°; N14-C15-C16-C17 -109°, 0.109

## Clc1ccncc1C[C@@H]1C[C@@H]2CC[C@@H]3NCOC[C@H]3[C@@H]12

1: C6-C7-C8-C9 82°; C7-C8-C9-C10 172°, 0.000
2: C6-C7-C8-C9 98°; C7-C8-C9-C10 -72°, 0.050
3: C6-C7-C8-C9 89°; C7-C8-C9-C10 51°, 0.069
4: C6-C7-C8-C9 -80°; C7-C8-C9-C10 -69°, 0.087
5: C6-C7-C8-C9 -97°; C7-C8-C9-C10 169°, 0.137